Computed bonds broken and formed (isolated molecules, 298.15 K, bond dissociation enthalpies in kcal/mol, from a machine-learned potential, ±0.5 kcal/mol):

Cc1cc(F)no1 + hydrogen bromide, Br -> Cc1cc(Br)no1 + hydrogen fluoride, F; broken C-F in Cc1cc(F)no1 127.4, Br-H in hydrogen bromide, Br 87.2; formed C-Br in Cc1cc(Br)no1 83.1, F-H in hydrogen fluoride, F 136.3; ΔH 214.6 - 219.4 = -4.8 kcal/mol